## Reaction energies, calculated (gas phase, 298.15 K, ±0.5 to 1.1 kcal/mol)

reaction	type	reaction enthalpy (kcal/mol)
O=C(O)CC(=O)Nc1cccc(Cl)c1 + CO ⇌ COC(=O)CC(=O)Nc1cccc(Cl)c1 + O	esterification with methanol	-5.5
O=C(O)CC(=O)Nc1cccc(Cl)c1 + ClCl ⇌ O=C(O)CC(=O)Nc1cc(Cl)ccc1Cl + Cl	chlorination of the aromatic ring	-28.8
O=C(O)CC(=O)Nc1cccc(Cl)c1 + ClCl ⇌ O=C(O)CC(=O)Nc1cccc(Cl)c1Cl + Cl	chlorination of the aromatic ring	-27.1
O=C(O)CC(=O)Nc1cccc(Cl)c1 + C ⇌ CCC(=O)Nc1cccc(Cl)c1 + O=CO	exchange of groups with methane	9.6
O=C(O)CC(=O)Nc1cccc(Cl)c1 + CN ⇌ CNC(=O)CC(=O)Nc1cccc(Cl)c1 + O	condensation of the acid with methylamine	-9.2
O=C(O)CC(=O)Nc1cccc(Cl)c1 + C ⇌ CCC(=O)O + O=CNc1cccc(Cl)c1	exchange of groups with methane	8.4
O=C(O)CC(=O)Nc1cccc(Cl)c1 + ClCl ⇌ O=C(O)C(Cl)C(=O)Nc1cccc(Cl)c1 + Cl	chlorination of a saturated carbon	-21.3
O=C(O)CC(=O)Nc1cccc(Cl)c1 + O[N+](=O)[O-] ⇌ O=C(O)CC(=O)Nc1cc(Cl)cc([N+](=O)[O-])c1 + O	nitration of the aromatic ring with nitric acid	-29.1
CON1CC(C(C)C)CC1=O + ClCl ⇌ CON1CC(C(C)C)C(Cl)C1=O + Cl	chlorination of a saturated carbon	-26.4
CON1CC(C(C)C)CC1=O + ClCl ⇌ CC(C)C1CC(=O)N(OCCl)C1 + Cl	chlorination of a saturated carbon	-31.9
CON1CC(C(C)C)CC1=O + C ⇌ CCC + CON1CC(C)CC1=O	exchange of groups with methane	4.7
C=CC(SC=COc1ccccc1)P(C)C + C ⇌ C=C + CC(SC=COc1ccccc1)P(C)C	exchange of groups with methane	6.2
C=CC(SC=COc1ccccc1)P(C)C + ClCl ⇌ C=CC(SC=COc1ccc(Cl)cc1)P(C)C + Cl	chlorination of the aromatic ring	-27.7
C=CC(SC=COc1ccccc1)P(C)C + OO ⇌ C=CC(P(C)C)S(=O)C=COc1ccccc1 + O	oxidation of the sulfur atom with hydrogen peroxide	-50.5
C=CC(SC=COc1ccccc1)P(C)C + ClCl ⇌ C=CC(Cl)(SC=COc1ccccc1)P(C)C + Cl	chlorination of a saturated carbon	-28.7
C=CC(SC=COc1ccccc1)P(C)C + Br ⇌ C=CC(SCC(Br)Oc1ccccc1)P(C)C	addition of hydrogen bromide to the C=C bond	-17.2
C=CC(SC=COc1ccccc1)P(C)C + O[N+](=O)[O-] ⇌ C=CC(SC=COc1ccccc1[N+](=O)[O-])P(C)C + O	nitration of the aromatic ring with nitric acid	-24.9
C=CC(SC=COc1ccccc1)P(C)C + O ⇌ CP(C)C(CCO)SC=COc1ccccc1	addition of water to the C=C bond	-7.5
C=CC(SC=COc1ccccc1)P(C)C + C=CC=C ⇌ C=CC(SC1CC=CCC1Oc1ccccc1)P(C)C	Diels-Alder reaction with 1,3-butadiene	-38.5
N#CCC=CB(O)O + O ⇌ N#CCCC(O)B(O)O	addition of water to the C=C bond	-7.7
N#CCC=CB(O)O + C ⇌ C=CB(O)O + CCC#N	exchange of groups with methane	5.4
N#CCC=CB(O)O + C=CC=C ⇌ N#CCC1CC=CCC1B(O)O	Diels-Alder reaction with 1,3-butadiene	-37.8
N#CCC=CB(O)O + O ⇌ NC(=O)CC=CB(O)O	addition of water to the C≡N bond	-17.6
N#CCC=CB(O)O + O ⇌ N#CCC(O)CB(O)O	addition of water to the C=C bond	-13.0
N#CCC=CB(O)O + ClCl ⇌ N#CC(Cl)C=CB(O)O + Cl	chlorination of a saturated carbon	-21.5
N#CCC=CB(O)O + Cl ⇌ N#CCCC(Cl)B(O)O	addition of hydrogen chloride to the C=C bond	-14.0
N#CCC=CB(O)O + Br ⇌ N#CCCC(Br)B(O)O	addition of hydrogen bromide to the C=C bond	-16.2
CC(=O)Oc1nc2ccc(CN)cc2[nH]1 + O[N+](=O)[O-] ⇌ CC(=O)Oc1nc2cc([N+](=O)[O-])c(CN)cc2[nH]1 + O	nitration of the aromatic ring with nitric acid	-29.0
CC(=O)Oc1nc2ccc(CN)cc2[nH]1 + ClCl ⇌ CC(=O)Oc1nc2c(Cl)cc(CN)cc2[nH]1 + Cl	chlorination of the aromatic ring	-28.5
CC(=O)Oc1nc2ccc(CN)cc2[nH]1 + O ⇌ CC(=O)O + NCc1ccc2nc(O)[nH]c2c1	hydrolysis of the C(=O)-O bond	-5.2
CC(=O)Oc1nc2ccc(CN)cc2[nH]1 + C ⇌ CC(=O)Oc1nc2ccc(C)cc2[nH]1 + CN	exchange of groups with methane	4.3
CC(=O)Oc1nc2ccc(CN)cc2[nH]1 + ClCl ⇌ NCc1ccc2nc(OC(=O)CCl)[nH]c2c1 + Cl	chlorination of a saturated carbon	-22.0
CC(=O)Oc1nc2ccc(CN)cc2[nH]1 + O[N+](=O)[O-] ⇌ CC(=O)Oc1nc2ccc(CN)c([N+](=O)[O-])c2[nH]1 + O	nitration of the aromatic ring with nitric acid	-30.3
CC(=O)Oc1nc2ccc(CN)cc2[nH]1 + ClCl ⇌ CC(=O)Oc1nc2ccc(CN)c(Cl)c2[nH]1 + Cl	chlorination of the aromatic ring	-30.0
CC(=O)Oc1nc2ccc(CN)cc2[nH]1 + ClCl ⇌ CC(=O)Oc1nc2ccc(C(N)Cl)cc2[nH]1 + Cl	chlorination of a saturated carbon	-34.2
C=CC(OC=Cc1ccco1)c1ccc(N)cc1 + Br ⇌ Nc1ccc(C(CCBr)OC=Cc2ccco2)cc1	addition of hydrogen bromide to the C=C bond	-18.1
C=CC(OC=Cc1ccco1)c1ccc(N)cc1 + C ⇌ C=CCOC=Cc1ccco1 + Cc1ccc(N)cc1	exchange of groups with methane	6.6
C=CC(OC=Cc1ccco1)c1ccc(N)cc1 + Cl ⇌ C=CC(OC(Cl)Cc1ccco1)c1ccc(N)cc1	addition of hydrogen chloride to the C=C bond	-13.7
C=CC(OC=Cc1ccco1)c1ccc(N)cc1 + ClCl ⇌ C=CC(OC=Cc1cc(Cl)co1)c1ccc(N)cc1 + Cl	chlorination of the aromatic ring	-25.6
C=CC(OC=Cc1ccco1)c1ccc(N)cc1 + O ⇌ CC(O)C(OC=Cc1ccco1)c1ccc(N)cc1	addition of water to the C=C bond	-14.6
C=CC(OC=Cc1ccco1)c1ccc(N)cc1 + C=CC=C ⇌ C=CC(OC1CC=CCC1c1ccco1)c1ccc(N)cc1	Diels-Alder reaction with 1,3-butadiene	-36.6
C=CC(OC=Cc1ccco1)c1ccc(N)cc1 + ClCl ⇌ C=CC(OC=Cc1occc1Cl)c1ccc(N)cc1 + Cl	chlorination of the aromatic ring	-26.9
C=CC(OC=Cc1ccco1)c1ccc(N)cc1 + O[N+](=O)[O-] ⇌ C=CC(OC=Cc1ccco1)c1ccc(N)c([N+](=O)[O-])c1 + O	nitration of the aromatic ring with nitric acid	-31.2
NC(=O)C1CCCC1P(=O)(O)O + ClCl ⇌ NC(=O)C1C(Cl)CCC1P(=O)(O)O + Cl	chlorination of a saturated carbon	-31.6
NC(=O)C1CCCC1P(=O)(O)O + C ⇌ CC1CCCC1P(=O)(O)O + NC=O	exchange of groups with methane	12.4
NC(=O)C1CCCC1P(=O)(O)O + O ⇌ N + O=C(O)C1CCCC1P(=O)(O)O	hydrolysis of the C(=O)-N bond	3.1
NC(=O)C1CCCC1P(=O)(O)O + ClCl ⇌ NC(=O)C1(Cl)CCCC1P(=O)(O)O + Cl	chlorination of a saturated carbon	-27.5
C#CCOc1cccc(S)c1 + ClCl ⇌ C#CCOc1cc(S)ccc1Cl + Cl	chlorination of the aromatic ring	-27.2
C#CCOc1cccc(S)c1 + C ⇌ C#C + CCOc1cccc(S)c1	exchange of groups with methane	2.3
C#CCOc1cccc(S)c1 + ClCl ⇌ C#CC(Cl)Oc1cccc(S)c1 + Cl	chlorination of a saturated carbon	-27.6
C#CCOc1cccc(S)c1 + [H][H] ⇌ C=CCOc1cccc(S)c1	hydrogenation of the C#C bond to C=C	-42.8
C#CCOc1cccc(S)c1 + ClCl ⇌ C#CCOc1ccc(Cl)c(S)c1 + Cl	chlorination of the aromatic ring	-29.1
C#CCOc1cccc(S)c1 + O[N+](=O)[O-] ⇌ C#CCOc1cc(S)ccc1[N+](=O)[O-] + O	nitration of the aromatic ring with nitric acid	-24.7
C#CCOc1cccc(S)c1 + O[N+](=O)[O-] ⇌ C#CCOc1ccc([N+](=O)[O-])c(S)c1 + O	nitration of the aromatic ring with nitric acid	-28.4
C#CCOc1cccc(S)c1 + C ⇌ C#CC + COc1cccc(S)c1	exchange of groups with methane	0.6
CCc1cccc(NCC2CC2)c1 + O[N+](=O)[O-] ⇌ CCc1cc(NCC2CC2)cc([N+](=O)[O-])c1 + O	nitration of the aromatic ring with nitric acid	-32.2
CCc1cccc(NCC2CC2)c1 + ClCl ⇌ CCc1cc(NCC2CC2)ccc1Cl + Cl	chlorination of the aromatic ring	-30.0
CCc1cccc(NCC2CC2)c1 + ClCl ⇌ CCc1cccc(NCC2(Cl)CC2)c1 + Cl	chlorination of a saturated carbon	-29.9
CCc1cccc(NCC2CC2)c1 + ClCl ⇌ CCc1cccc(NCC2CC2Cl)c1 + Cl	chlorination of a saturated carbon	-28.2
CCc1cccc(NCC2CC2)c1 + [H][H] ⇌ CCc1cccc(NCC(C)C)c1	opening of the three-membered ring with hydrogen	-37.4
CCc1cccc(NCC2CC2)c1 + [H][H] ⇌ CCCCNc1cccc(CC)c1	opening of the three-membered ring with hydrogen	-35.5
CCc1cccc(NCC2CC2)c1 + ClCl ⇌ CCc1ccc(Cl)c(NCC2CC2)c1 + Cl	chlorination of the aromatic ring	-30.5
CCc1cccc(NCC2CC2)c1 + O[N+](=O)[O-] ⇌ CCc1ccc([N+](=O)[O-])c(NCC2CC2)c1 + O	nitration of the aromatic ring with nitric acid	-33.7
COP(=O)(OC)OCCCCC(C)=O + C ⇌ CC(C)=O + CCCCOP(=O)(OC)OC	exchange of groups with methane	4.0
COP(=O)(OC)OCCCCC(C)=O + CO ⇌ COC(C)(O)CCCCOP(=O)(OC)OC	addition of methanol to the carbonyl group	-6.0
COP(=O)(OC)OCCCCC(C)=O + ClCl ⇌ COP(=O)(OCCl)OCCCCC(C)=O + Cl	chlorination of a saturated carbon	-28.1
COP(=O)(OC)OCCCCC(C)=O + C#N ⇌ COP(=O)(OC)OCCCCC(C)(O)C#N	addition of hydrogen cyanide to the carbonyl group	-10.6
COP(=O)(OC)OCCCCC(C)=O + [H][H] ⇌ COP(=O)(OC)OCCCCC(C)O	hydrogenation of the C=O bond	-13.3
COP(=O)(OC)OCCCCC(C)=O + O ⇌ CO + COP(=O)(O)OCCCCC(C)=O	hydrolysis of the phosphate	1.4
COP(=O)(OC)OCCCCC(C)=O + CN ⇌ CN=C(C)CCCCOP(=O)(OC)OC + O	imine formation with methylamine	1.8
COP(=O)(OC)OCCCCC(C)=O + ClCl ⇌ COP(=O)(OC)OCC(Cl)CCC(C)=O + Cl	chlorination of a saturated carbon	-30.4
CCC1CCCC(Br)C1 + C ⇌ CC + CC1CCCC(Br)C1	exchange of groups with methane	2.1
CCC1CCCC(Br)C1 + Cl ⇌ CCC1CCCC(Cl)C1 + Br	exchange of bromine for chlorine	1.9
CCC1CCCC(Br)C1 ⇌ CCC1CC=CCC1 + Br	loss of hydrogen bromide	18.4
CCC1CCCC(Br)C1 + N ⇌ CCC1CCCC(N)C1 + Br	exchange of bromine for amino	5.8
CCC1CCCC(Br)C1 + ClCl ⇌ CC(Cl)C1CCCC(Br)C1 + Cl	chlorination of a saturated carbon	-31.6
CCC1CCCC(Br)C1 ⇌ CCC1C=CCCC1 + Br	loss of hydrogen bromide	18.8
CCC1CCCC(Br)C1 + ClCl ⇌ ClCCC1CCCC(Br)C1 + Cl	chlorination of a saturated carbon	-29.0
CC(N=O)C1CC1 + C ⇌ CC + O=NCC1CC1	exchange of groups with methane	6.1
CC(N=O)C1CC1 + ClCl ⇌ CC(N=O)C1(Cl)CC1 + Cl	chlorination of a saturated carbon	-28.2
CC(N=O)C1CC1 + [H][H] ⇌ CCCC(C)N=O	opening of the three-membered ring with hydrogen	-36.2
CC(N=O)C1CC1 + C ⇌ CC1CC1 + CCN=O	exchange of groups with methane	5.4
CC(N=O)C1CC1 + [H][H] ⇌ CC(C)C(C)N=O	opening of the three-membered ring with hydrogen	-37.0
CC(N=O)C1CC1 + ClCl ⇌ CC(Cl)(N=O)C1CC1 + Cl	chlorination of a saturated carbon	-29.5